**Geometry, computed (isolated molecules, Å, at the energy minimum)**

CC(C)c1nnnc2ncc(SCc3nnno3)cc12, C11H11N7OS

Rotational constants (GHz): 0.460, 0.230, 0.173

31
C11H11N7OS
C -1.05 -0.46 2.47
C -0.59 0.85 1.83
C -0.98 2.04 2.69
C 0.90 0.77 1.59
N 1.69 1.32 2.48
N 3.05 1.25 2.35
N 3.61 0.68 1.34
C 2.83 0.10 0.37
N 3.51 -0.46 -0.66
C 2.80 -1.02 -1.60
C 1.37 -1.09 -1.61
S 0.68 -1.91 -2.99
C -1.08 -1.94 -2.60
C -1.76 -0.64 -2.82
N -2.20 0.16 -1.90
N -2.73 1.22 -2.61
N -2.62 1.06 -3.84
O -1.97 -0.20 -4.04
C 0.69 -0.52 -0.56
C 1.44 0.11 0.46
H -2.13 -0.44 2.61
H -0.81 -1.33 1.85
H -0.58 -0.59 3.44
H -1.07 0.95 0.85
H -2.06 2.08 2.78
H -0.54 1.96 3.68
H -0.63 2.98 2.25
H 3.35 -1.46 -2.43
H -1.50 -2.69 -3.28
H -1.24 -2.27 -1.58
H -0.39 -0.51 -0.51

CC(C)c1nnncc1C[C@H]1CNc2nncnc2[C@@H](Cl)C1, C14H18ClN7

Rotational constants (GHz): 0.527, 0.134, 0.131

40
C14H18ClN7
C -2.20 -1.66 -2.33
C -0.69 -1.81 -2.47
C -0.33 -2.55 -3.76
C -0.12 -2.54 -1.28
N -0.56 -3.80 -1.13
N -0.15 -4.56 -0.13
N 0.74 -4.11 0.75
C 1.19 -2.86 0.63
C 0.79 -1.99 -0.38
C 1.30 -0.58 -0.44
C 0.26 0.45 0.01
C -0.17 0.22 1.45
N -1.11 1.23 1.91
C -0.65 2.41 2.45
N -1.44 2.94 3.39
N -1.10 4.09 3.95
C 0.04 4.66 3.57
N 0.86 4.21 2.62
C 0.52 3.07 2.04
C 1.42 2.64 0.90
Cl 2.84 1.74 1.56
C 0.72 1.90 -0.23
H -2.61 -1.11 -3.17
H -2.67 -2.64 -2.29
H -2.47 -1.13 -1.41
H -0.24 -0.82 -2.51
H 0.75 -2.63 -3.89
H -0.75 -3.55 -3.74
H -0.74 -2.02 -4.62
H 1.91 -2.56 1.38
H 1.62 -0.35 -1.46
H 2.19 -0.50 0.19
H -0.63 0.31 -0.61
H 0.71 0.17 2.10
H -0.68 -0.75 1.53
H -1.91 0.89 2.42
H 0.30 5.59 4.06
H 1.85 3.55 0.51
H 1.38 1.92 -1.10
H -0.15 2.51 -0.48